## Calculated geometry and vibrations of OB(O)OB(O)[C@]1(F)c2onnc2N(/C=C(/Cl)B(O)O)[C@H]1C(F)F, C7H8B3ClF3N3O7 (gas phase, Å, at the energy minimum)

Frequencies (harmonic, cm-1): 14, 18, 28, 40, 46, 68, 75, 76, 97, 105, 117, 134, 160, 169, 187, 216, 224, 232, 264, 275, 315, 325, 341, 371, 394, 409, 428, 451, 468, 484, 503, 524, 533, 564, 565, 571, 590, 593, 647, 659, 667, 674, 678, 687, 736, 740, 761, 785, 833, 910, 913, 946, 983, 1003, 1021, 1035, 1040, 1045, 1056, 1097, 1115, 1118, 1131, 1162, 1181, 1256, 1301, 1307, 1329, 1360, 1377, 1389, 1412, 1426, 1429, 1445, 1452, 1454, 1475, 1515, 1652, 1681, 3066, 3149, 3197, 3762, 3846, 3852, 3881, 3883
Zero-point energy: 529 kJ/mol
Entropy at 298.15 K (vibrations below 60 cm^-1 counted as 60): 676.4 J/(mol K)
Rotational constants (GHz): 0.377, 0.131, 0.116

32
C7H8B3ClF3N3O7
O 3.101 -4.065 2.686
B 1.943 -3.465 2.322
O 0.747 -3.993 2.728
O 1.947 -2.332 1.549
B 0.870 -1.648 1.069
O -0.420 -1.952 1.302
C 1.149 -0.355 0.171
F 2.488 -0.364 -0.265
C 0.875 0.979 0.764
O 1.233 1.668 1.842
N 0.752 3.011 1.579
N 0.202 3.042 0.439
C 0.255 1.794 -0.102
N -0.042 1.206 -1.321
C -1.061 1.617 -2.190
C -2.120 2.369 -1.851
Cl -3.076 2.976 -3.190
B -2.713 2.724 -0.442
O -3.526 3.791 -0.248
O -2.466 1.873 0.589
C 0.210 -0.241 -1.078
C 0.835 -0.931 -2.268
F -0.020 -0.907 -3.321
F 1.028 -2.235 -1.938
H 3.871 -3.612 2.339
H 0.852 -4.784 3.257
H -0.516 -2.729 1.866
H -0.905 1.324 -3.219
H -3.670 4.299 -1.050
H -2.870 2.178 1.405
H -0.735 -0.737 -0.842
H 1.782 -0.501 -2.579